Bond strengths (computed, isolated molecules, 298.15 K, ±3 kJ/mol):

CC(=O)Oc1cccc(S(=O)(=O)NCBr)c1:

| bond | radicals formed | bond dissociation enthalpy (kJ/mol) |
| --- | --- | --- |
| C-C | methyl radical ([CH3]) + O=[C]Oc1cccc(S(=O)(=O)NCBr)c1 | 400 |
| C-O | acetyl radical (C[C]=O) + [O]c1cccc(S(=O)(=O)NCBr)c1 | 325 |
| C-O | CC([O])=O + O=S(=O)(NCBr)c1c[c]ccc1 | 418 |
| C-S | CC(=O)Oc1c[c]ccc1 + O=[S](=O)NCBr | 358 |
| N-S | CC(=O)Oc1cccc([S](=O)=O)c1 + [NH]CBr | 311 |
| C-N | CC(=O)Oc1cccc(S([NH])(=O)=O)c1 + [CH2]Br | 376 |
| C-Br | [CH2]NS(=O)(=O)c1cccc(OC(C)=O)c1 + bromine atom ([Br]) | 276 |
| C-H | [CH2]C(=O)Oc1cccc(S(=O)(=O)NCBr)c1 + hydrogen atom ([H]) | 422 |
| C-H | CC(=O)Oc1[c]ccc(S(=O)(=O)NCBr)c1 + hydrogen atom ([H]) | 476 |
| C-H | CC(=O)Oc1c[c]cc(S(=O)(=O)NCBr)c1 + hydrogen atom ([H]) | 475 |
| C-H | CC(=O)Oc1cc[c]c(S(=O)(=O)NCBr)c1 + hydrogen atom ([H]) | 483 |
| N-H | CC(=O)Oc1cccc(S(=O)(=O)[N]CBr)c1 + hydrogen atom ([H]) | 442 |
| C-H | CC(=O)Oc1cccc(S(=O)(=O)N[CH]Br)c1 + hydrogen atom ([H]) | 403 |
| C-H | CC(=O)Oc1[c]c(S(=O)(=O)NCBr)ccc1 + hydrogen atom ([H]) | 486 |

CC(=O)Oc1cccc(S(=O)(=O)NCC(=O)O)c1:

| bond | radicals formed | bond dissociation enthalpy (kJ/mol) |
| --- | --- | --- |
| C-C | methyl radical ([CH3]) + O=[C]Oc1cccc(S(=O)(=O)NCC(=O)O)c1 | 405 |
| C-O | acetyl radical (C[C]=O) + [O]c1cccc(S(=O)(=O)NCC(=O)O)c1 | 336 |
| C-O | CC([O])=O + O=C(O)CNS(=O)(=O)c1c[c]ccc1 | 431 |
| C-S | CC(=O)Oc1c[c]ccc1 + O=C(O)CN[S](=O)=O | 371 |
| N-S | CC(=O)Oc1cccc([S](=O)=O)c1 + [NH]CC(=O)O | 324 |
| C-N | CC(=O)Oc1cccc(S([NH])(=O)=O)c1 + [CH2]C(=O)O | 370 |
| C-C | [CH2]NS(=O)(=O)c1cccc(OC(C)=O)c1 + O=[C]O | 377 |
| C-O | CC(=O)Oc1cccc(S(=O)(=O)NC[C]=O)c1 + hydroxyl radical ([OH]) | 470 |
| C-H | [CH2]C(=O)Oc1cccc(S(=O)(=O)NCC(=O)O)c1 + hydrogen atom ([H]) | 414 |
| C-H | CC(=O)Oc1[c]ccc(S(=O)(=O)NCC(=O)O)c1 + hydrogen atom ([H]) | 482 |
| C-H | CC(=O)Oc1c[c]cc(S(=O)(=O)NCC(=O)O)c1 + hydrogen atom ([H]) | 475 |
| C-H | CC(=O)Oc1cc[c]c(S(=O)(=O)NCC(=O)O)c1 + hydrogen atom ([H]) | 484 |
| N-H | CC(=O)Oc1cccc(S(=O)(=O)[N]CC(=O)O)c1 + hydrogen atom ([H]) | 445 |
| C-H | CC(=O)Oc1cccc(S(=O)(=O)N[CH]C(=O)O)c1 + hydrogen atom ([H]) | 369 |
| O-H | CC(=O)Oc1cccc(S(=O)(=O)NCC([O])=O)c1 + hydrogen atom ([H]) | 481 |
| C-H | CC(=O)Oc1[c]c(S(=O)(=O)NCC(=O)O)ccc1 + hydrogen atom ([H]) | 484 |

CC(=O)Oc1cccc(S(=O)(=O)NCC(C)C)c1:

| bond | radicals formed | bond dissociation enthalpy (kJ/mol) |
| --- | --- | --- |
| C-C | methyl radical ([CH3]) + CC(C)CNS(=O)(=O)c1cccc(O[C]=O)c1 | 402 |
| C-O | acetyl radical (C[C]=O) + CC(C)CNS(=O)(=O)c1cccc([O])c1 | 329 |
| C-O | CC([O])=O + CC(C)CNS(=O)(=O)c1c[c]ccc1 | 423 |
| C-S | CC(=O)Oc1c[c]ccc1 + CC(C)CN[S](=O)=O | 358 |
| N-S | CC(=O)Oc1cccc([S](=O)=O)c1 + CC(C)C[NH] | 317 |
| C-N | CC(=O)Oc1cccc(S([NH])(=O)=O)c1 + [CH2]C(C)C | 384 |
| C-C | [CH2]NS(=O)(=O)c1cccc(OC(C)=O)c1 + isopropyl radical (C[CH]C) | 355 |
| C-C | C[CH]CNS(=O)(=O)c1cccc(OC(C)=O)c1 + methyl radical ([CH3]) | 373 |
| C-H | [CH2]C(=O)Oc1cccc(S(=O)(=O)NCC(C)C)c1 + hydrogen atom ([H]) | 413 |
| C-H | CC(=O)Oc1[c]ccc(S(=O)(=O)NCC(C)C)c1 + hydrogen atom ([H]) | 482 |
| C-H | CC(=O)Oc1c[c]cc(S(=O)(=O)NCC(C)C)c1 + hydrogen atom ([H]) | 474 |
| C-H | CC(=O)Oc1cc[c]c(S(=O)(=O)NCC(C)C)c1 + hydrogen atom ([H]) | 483 |
| N-H | CC(=O)Oc1cccc(S(=O)(=O)[N]CC(C)C)c1 + hydrogen atom ([H]) | 426 |
| C-H | CC(=O)Oc1cccc(S(=O)(=O)N[CH]C(C)C)c1 + hydrogen atom ([H]) | 398 |
| C-H | C[C](C)CNS(=O)(=O)c1cccc(OC(C)=O)c1 + hydrogen atom ([H]) | 407 |
| C-H | [CH2]C(C)CNS(=O)(=O)c1cccc(OC(C)=O)c1 + hydrogen atom ([H]) | 425 |
| C-H | CC(=O)Oc1[c]c(S(=O)(=O)NCC(C)C)ccc1 + hydrogen atom ([H]) | 481 |

CC(=O)Oc1cccc(S(=O)(=O)NCC(N)=O)c1:

| bond | radicals formed | bond dissociation enthalpy (kJ/mol) |
| --- | --- | --- |
| C-C | methyl radical ([CH3]) + NC(=O)CNS(=O)(=O)c1cccc(O[C]=O)c1 | 408 |
| C-O | acetyl radical (C[C]=O) + NC(=O)CNS(=O)(=O)c1cccc([O])c1 | 339 |
| C-O | CC([O])=O + NC(=O)CNS(=O)(=O)c1c[c]ccc1 | 437 |
| C-S | CC(=O)Oc1c[c]ccc1 + NC(=O)CN[S](=O)=O | 376 |
| N-S | CC(=O)Oc1cccc([S](=O)=O)c1 + [NH]CC(N)=O | 324 |
| C-N | CC(=O)Oc1cccc(S([NH])(=O)=O)c1 + [CH2]C(N)=O | 384 |
| C-C | [CH2]NS(=O)(=O)c1cccc(OC(C)=O)c1 + N[C]=O | 366 |
| C-N | CC(=O)Oc1cccc(S(=O)(=O)NC[C]=O)c1 + amino radical ([NH2]) | 436 |
| C-H | [CH2]C(=O)Oc1cccc(S(=O)(=O)NCC(N)=O)c1 + hydrogen atom ([H]) | 413 |
| C-H | CC(=O)Oc1[c]ccc(S(=O)(=O)NCC(N)=O)c1 + hydrogen atom ([H]) | 482 |
| C-H | CC(=O)Oc1c[c]cc(S(=O)(=O)NCC(N)=O)c1 + hydrogen atom ([H]) | 476 |
| C-H | CC(=O)Oc1cc[c]c(S(=O)(=O)NCC(N)=O)c1 + hydrogen atom ([H]) | 484 |
| N-H | CC(=O)Oc1cccc(S(=O)(=O)[N]CC(N)=O)c1 + hydrogen atom ([H]) | 444 |
| C-H | CC(=O)Oc1cccc(S(=O)(=O)N[CH]C(N)=O)c1 + hydrogen atom ([H]) | 372 |
| N-H | CC(=O)Oc1cccc(S(=O)(=O)NCC([NH])=O)c1 + hydrogen atom ([H]) | 474 |
| C-H | CC(=O)Oc1[c]c(S(=O)(=O)NCC(N)=O)ccc1 + hydrogen atom ([H]) | 484 |

CC(=O)Oc1cccc(S(=O)(=O)NCC2CC2)c1:

| bond | radicals formed | bond dissociation enthalpy (kJ/mol) |
| --- | --- | --- |
| C-C | methyl radical ([CH3]) + O=[C]Oc1cccc(S(=O)(=O)NCC2CC2)c1 | 403 |
| C-O | acetyl radical (C[C]=O) + [O]c1cccc(S(=O)(=O)NCC2CC2)c1 | 331 |
| C-O | CC([O])=O + O=S(=O)(NCC1CC1)c1c[c]ccc1 | 424 |
| C-S | CC(=O)Oc1c[c]ccc1 + O=[S](=O)NCC1CC1 | 361 |
| N-S | CC(=O)Oc1cccc([S](=O)=O)c1 + [NH]CC1CC1 | 320 |
| C-N | CC(=O)Oc1cccc(S([NH])(=O)=O)c1 + [CH2]C1CC1 | 374 |
| C-C | [CH2]NS(=O)(=O)c1cccc(OC(C)=O)c1 + [CH]1CC1 | 402 |
| C-H | [CH2]C(=O)Oc1cccc(S(=O)(=O)NCC2CC2)c1 + hydrogen atom ([H]) | 412 |
| C-H | CC(=O)Oc1[c]ccc(S(=O)(=O)NCC2CC2)c1 + hydrogen atom ([H]) | 482 |
| C-H | CC(=O)Oc1c[c]cc(S(=O)(=O)NCC2CC2)c1 + hydrogen atom ([H]) | 474 |
| C-H | CC(=O)Oc1cc[c]c(S(=O)(=O)NCC2CC2)c1 + hydrogen atom ([H]) | 483 |
| N-H | CC(=O)Oc1cccc(S(=O)(=O)[N]CC2CC2)c1 + hydrogen atom ([H]) | 431 |
| C-H | CC(=O)Oc1cccc(S(=O)(=O)N[CH]C2CC2)c1 + hydrogen atom ([H]) | 395 |
| C-H | CC(=O)Oc1cccc(S(=O)(=O)NC[C]2CC2)c1 + hydrogen atom ([H]) | 446 |
| C-H | CC(=O)Oc1cccc(S(=O)(=O)NCC2[CH]C2)c1 + hydrogen atom ([H]) | 457 |
| C-H | CC(=O)Oc1[c]c(S(=O)(=O)NCC2CC2)ccc1 + hydrogen atom ([H]) | 479 |

CC(=O)Oc1cccc(S(=O)(=O)NCCO)c1:

| bond | radicals formed | bond dissociation enthalpy (kJ/mol) |
| --- | --- | --- |
| C-C | methyl radical ([CH3]) + O=[C]Oc1cccc(S(=O)(=O)NCCO)c1 | 404 |
| C-O | acetyl radical (C[C]=O) + [O]c1cccc(S(=O)(=O)NCCO)c1 | 330 |
| C-O | CC([O])=O + O=S(=O)(NCCO)c1c[c]ccc1 | 424 |
| C-S | CC(=O)Oc1c[c]ccc1 + O=[S](=O)NCCO | 361 |
| N-S | CC(=O)Oc1cccc([S](=O)=O)c1 + [NH]CCO | 316 |
| C-N | CC(=O)Oc1cccc(S([NH])(=O)=O)c1 + [CH2]CO | 389 |
| C-C | [CH2]NS(=O)(=O)c1cccc(OC(C)=O)c1 + [CH2]O | 354 |
| C-O | [CH2]CNS(=O)(=O)c1cccc(OC(C)=O)c1 + hydroxyl radical ([OH]) | 403 |
| C-H | [CH2]C(=O)Oc1cccc(S(=O)(=O)NCCO)c1 + hydrogen atom ([H]) | 418 |
| C-H | CC(=O)Oc1[c]ccc(S(=O)(=O)NCCO)c1 + hydrogen atom ([H]) | 475 |
| C-H | CC(=O)Oc1c[c]cc(S(=O)(=O)NCCO)c1 + hydrogen atom ([H]) | 475 |
| C-H | CC(=O)Oc1cc[c]c(S(=O)(=O)NCCO)c1 + hydrogen atom ([H]) | 484 |
| N-H | CC(=O)Oc1cccc(S(=O)(=O)[N]CCO)c1 + hydrogen atom ([H]) | 426 |
| C-H | CC(=O)Oc1cccc(S(=O)(=O)N[CH]CO)c1 + hydrogen atom ([H]) | 404 |
| C-H | CC(=O)Oc1cccc(S(=O)(=O)NC[CH]O)c1 + hydrogen atom ([H]) | 386 |
| O-H | CC(=O)Oc1cccc(S(=O)(=O)NCC[O])c1 + hydrogen atom ([H]) | 450 |
| C-H | CC(=O)Oc1[c]c(S(=O)(=O)NCCO)ccc1 + hydrogen atom ([H]) | 482 |

CC(=O)Oc1cccc(S(=O)(=O)NCF)c1:

| bond | radicals formed | bond dissociation enthalpy (kJ/mol) |
| --- | --- | --- |
| C-C | methyl radical ([CH3]) + O=[C]Oc1cccc(S(=O)(=O)NCF)c1 | 395 |
| C-O | acetyl radical (C[C]=O) + [O]c1cccc(S(=O)(=O)NCF)c1 | 327 |
| C-O | CC([O])=O + O=S(=O)(NCF)c1c[c]ccc1 | 420 |
| C-S | CC(=O)Oc1c[c]ccc1 + O=[S](=O)NCF | 360 |
| N-S | CC(=O)Oc1cccc([S](=O)=O)c1 + [NH]CF | 311 |
| C-N | CC(=O)Oc1cccc(S([NH])(=O)=O)c1 + [CH2]F | 401 |
| C-F | [CH2]NS(=O)(=O)c1cccc(OC(C)=O)c1 + fluorine atom ([F]) | 467 |
| C-H | [CH2]C(=O)Oc1cccc(S(=O)(=O)NCF)c1 + hydrogen atom ([H]) | 412 |
| C-H | CC(=O)Oc1[c]ccc(S(=O)(=O)NCF)c1 + hydrogen atom ([H]) | 481 |
| C-H | CC(=O)Oc1c[c]cc(S(=O)(=O)NCF)c1 + hydrogen atom ([H]) | 475 |
| C-H | CC(=O)Oc1cc[c]c(S(=O)(=O)NCF)c1 + hydrogen atom ([H]) | 483 |
| N-H | CC(=O)Oc1cccc(S(=O)(=O)[N]CF)c1 + hydrogen atom ([H]) | 442 |
| C-H | CC(=O)Oc1cccc(S(=O)(=O)N[CH]F)c1 + hydrogen atom ([H]) | 418 |
| C-H | CC(=O)Oc1[c]c(S(=O)(=O)NCF)ccc1 + hydrogen atom ([H]) | 479 |

CC(=O)c1cccc(S(=O)(=O)NCBr)c1:

| bond | radicals formed | bond dissociation enthalpy (kJ/mol) |
| --- | --- | --- |
| C-C | methyl radical ([CH3]) + O=[C]c1cccc(S(=O)(=O)NCBr)c1 | 362 |
| C-C | acetyl radical (C[C]=O) + O=S(=O)(NCBr)c1c[c]ccc1 | 412 |
| C-S | CC(=O)c1c[c]ccc1 + O=[S](=O)NCBr | 360 |
| N-S | CC(=O)c1cccc([S](=O)=O)c1 + [NH]CBr | 314 |
| C-N | CC(=O)c1cccc(S([NH])(=O)=O)c1 + [CH2]Br | 378 |
| C-Br | [CH2]NS(=O)(=O)c1cccc(C(C)=O)c1 + bromine atom ([Br]) | 280 |
| C-H | [CH2]C(=O)c1cccc(S(=O)(=O)NCBr)c1 + hydrogen atom ([H]) | 405 |
| C-H | CC(=O)c1[c]ccc(S(=O)(=O)NCBr)c1 + hydrogen atom ([H]) | 482 |
| C-H | CC(=O)c1c[c]cc(S(=O)(=O)NCBr)c1 + hydrogen atom ([H]) | 474 |
| C-H | CC(=O)c1cc[c]c(S(=O)(=O)NCBr)c1 + hydrogen atom ([H]) | 479 |
| N-H | CC(=O)c1cccc(S(=O)(=O)[N]CBr)c1 + hydrogen atom ([H]) | 443 |
| C-H | CC(=O)c1cccc(S(=O)(=O)N[CH]Br)c1 + hydrogen atom ([H]) | 404 |
| C-H | CC(=O)c1[c]c(S(=O)(=O)NCBr)ccc1 + hydrogen atom ([H]) | 475 |